Relaxed molecules: calculated positions (Å); atoms in the order of the SMILES, hydrogens last

# CCCSCOc1ccccc1

Aromatic bonds: C7:C8, C7:C12, C8:C9, C9:C10, C10:C11, C11:C12

Angles: C1–C2–C3 114°, C2–C3–S4 116°, C3–S4–C5 100°, S4–C5–O6 116°, C5–O6–C7 119°, O6–C7–C8 125°, O6–C7–C12 115°, C8–C7–C12 120°, C7–C8–C9 119°, C8–C9–C10 121°, C9–C10–C11 119°, C10–C11–C12 120°, C7–C12–C11 120°

26
CCCSCOc1ccccc1
C 1.751 -1.584 -0.880
C 1.270 -2.097 0.468
C -0.057 -2.844 0.396
S -1.447 -1.907 -0.293
C -1.837 -0.833 1.098
O -0.859 0.132 1.422
C -0.620 1.147 0.539
C -1.393 1.419 -0.585
C -1.051 2.498 -1.399
C 0.046 3.296 -1.106
C 0.813 3.011 0.021
C 0.485 1.942 0.840
H 1.053 -0.855 -1.290
H 2.723 -1.103 -0.786
H 1.847 -2.400 -1.599
H 1.179 -1.269 1.169
H 2.007 -2.788 0.884
H -0.355 -3.211 1.380
H 0.032 -3.711 -0.261
H -2.797 -0.368 0.868
H -1.940 -1.435 1.998
H -2.239 0.805 -0.847
H -1.652 2.704 -2.273
H 0.302 4.127 -1.746
H 1.671 3.622 0.262
H 1.069 1.705 1.718

# CN(C)/C=C\C(F)F

Double bond: C4=C5

Angles: C1–N2–C3 115°, C1–N2–C4 121°, C3–N2–C4 117°, N2–C4–C5 132°, C4–C5–C6 129°, C5–C6–F7 109°, C5–C6–F8 112°, F7–C6–F8 106°

17
CN(C)/C=C\C(F)F
C -1.059 -0.244 -0.949
N 0.375 -0.342 -0.813
C 0.965 -1.493 -1.462
C 1.019 0.147 0.293
C 0.582 0.870 1.343
C -0.795 1.298 1.684
F -0.861 1.552 3.021
F -1.132 2.478 1.063
H -1.387 0.771 -0.735
H -1.325 -0.475 -1.978
H -1.591 -0.944 -0.295
H 2.049 -1.435 -1.396
H 0.683 -1.503 -2.513
H 0.640 -2.437 -1.008
H 2.083 -0.059 0.267
H 1.335 1.230 2.029
H -1.581 0.586 1.452